# Conformers, computed (gas phase, atoms numbered as in the SMILES, hydrogens last, from a machine-learned potential, ±0.1 kcal/mol)

## CCc1ccc(N(C)C)o1

conformer: shape, ΔE (kcal/mol)
- 1: C1-C2-C3-C4 2°; C5-C6-N7-C8 4°, 0.00
- 2: C1-C2-C3-C4 -117°; C5-C6-N7-C8 -138°, 0.00

## CC(=O)N/C=C(/O)C[Si](C)(C)C

- 1: C1-C2-N4-C5 177°; C2-N4-C5-C6 171°; C5-C6-O7-H18 0°; C5-C6-C8-Si9 92°; C6-C8-Si9-C10 172°, 0.00
- 2: C1-C2-N4-C5 5°; C2-N4-C5-C6 -106°; C5-C6-O7-H18 0°; C5-C6-C8-Si9 -94°; C6-C8-Si9-C10 -59°, 1.31
- 3: C1-C2-N4-C5 -6°; C2-N4-C5-C6 115°; C5-C6-O7-H18 1°; C5-C6-C8-Si9 94°; C6-C8-Si9-C10 58°, 1.33
- 4: C1-C2-N4-C5 176°; C2-N4-C5-C6 175°; C5-C6-O7-H18 150°; C5-C6-C8-Si9 92°; C6-C8-Si9-C10 175°, 1.95

## CC(=O)N/C=C(\O)C[Si](C)(C)C

- 1: C1-C2-N4-C5 -177°; C2-N4-C5-C6 -37°; C5-C6-O7-H18 29°; C5-C6-C8-Si9 -97°; C6-C8-Si9-C10 -50°; hydrogen bond O7-H···O3 1.67 Å, 0.00
- 2: C1-C2-N4-C5 177°; C2-N4-C5-C6 35°; C5-C6-O7-H18 -27°; C5-C6-C8-Si9 -119°; C6-C8-Si9-C10 162°; hydrogen bond O7-H···O3 1.65 Å, 0.10
- 3: C1-C2-N4-C5 175°; C2-N4-C5-C6 36°; C5-C6-O7-H18 -27°; C5-C6-C8-Si9 -117°; C6-C8-Si9-C10 45°; hydrogen bond O7-H···O3 1.66 Å, 0.11
- 4: C1-C2-N4-C5 179°; C2-N4-C5-C6 -178°; C5-C6-O7-H18 177°; C5-C6-C8-Si9 -105°; C6-C8-Si9-C10 60°, 3.37
- 5: C1-C2-N4-C5 178°; C2-N4-C5-C6 -179°; C5-C6-O7-H18 180°; C5-C6-C8-Si9 1°; C6-C8-Si9-C10 -63°, 3.95